Conformers (calculated, gas phase, atoms numbered as in the SMILES, hydrogens last, ±0.1 kcal/mol)

NCCNS(=O)(=O)c1cccc(C(F)(F)F)c1

conformer: shape, energy above the lowest (kcal/mol)
1: H18-N1-C2-C3 164°; N1-C2-C3-N4 -58°; C2-C3-N4-S5 180°; C3-N4-S5-O6 -178°; N4-S5-C8-C9 98°, 0.00
2: H18-N1-C2-C3 161°; N1-C2-C3-N4 -56°; C2-C3-N4-S5 -90°; C3-N4-S5-O6 156°; N4-S5-C8-C9 -75°, 0.92
3: H18-N1-C2-C3 166°; N1-C2-C3-N4 -56°; C2-C3-N4-S5 176°; C3-N4-S5-O6 -24°; N4-S5-C8-C9 79°, 0.96
4: H18-N1-C2-C3 166°; N1-C2-C3-N4 -57°; C2-C3-N4-S5 176°; C3-N4-S5-O6 -29°; N4-S5-C8-C9 -109°, 0.98
5: H18-N1-C2-C3 -64°; N1-C2-C3-N4 -63°; C2-C3-N4-S5 152°; C3-N4-S5-O6 -51°; N4-S5-C8-C9 88°, 1.96

NCCNS(=O)(=O)c1cccc(Cl)c1

1: H15-N1-C2-C3 -165°; N1-C2-C3-N4 58°; C2-C3-N4-S5 -179°; C3-N4-S5-O6 -49°; N4-S5-C8-C9 85°, 0.00
2: H15-N1-C2-C3 76°; N1-C2-C3-N4 58°; C2-C3-N4-S5 -176°; C3-N4-S5-O6 -50°; N4-S5-C8-C9 -97°, 0.09
3: H15-N1-C2-C3 77°; N1-C2-C3-N4 53°; C2-C3-N4-S5 101°; C3-N4-S5-O6 52°; N4-S5-C8-C9 100°, 0.43
4: H15-N1-C2-C3 81°; N1-C2-C3-N4 56°; C2-C3-N4-S5 90°; C3-N4-S5-O6 -23°; N4-S5-C8-C9 75°, 1.16
5: H15-N1-C2-C3 166°; N1-C2-C3-N4 -57°; C2-C3-N4-S5 175°; C3-N4-S5-O6 -28°; N4-S5-C8-C9 78°, 1.17

NCCNS(=O)(=O)c1cccc(F)c1

1: H15-N1-C2-C3 -76°; N1-C2-C3-N4 -58°; C2-C3-N4-S5 178°; C3-N4-S5-O6 49°; N4-S5-C8-C9 95°, 0.00
2: H15-N1-C2-C3 166°; N1-C2-C3-N4 -57°; C2-C3-N4-S5 176°; C3-N4-S5-O6 -162°; N4-S5-C8-C9 -107°, 1.11
3: H15-N1-C2-C3 90°; N1-C2-C3-N4 -48°; C2-C3-N4-S5 -63°; C3-N4-S5-O6 -39°; N4-S5-C8-C9 75°, 2.17
4: H15-N1-C2-C3 56°; N1-C2-C3-N4 -68°; C2-C3-N4-S5 159°; C3-N4-S5-O6 -53°; N4-S5-C8-C9 -91°, 2.33
5: H15-N1-C2-C3 -58°; N1-C2-C3-N4 56°; C2-C3-N4-S5 75°; C3-N4-S5-O6 19°; N4-S5-C8-C9 115°, 2.87

NCNS(=O)(=O)c1cccc(-c2ccccc2)c1

1: H19-N1-C2-N3 54°; N1-C2-N3-S4 -156°; C2-N3-S4-O5 50°; N3-S4-C7-C8 -88°; C10-C11-C12-C13 -142°, 0.00
2: H19-N1-C2-N3 -66°; N1-C2-N3-S4 -159°; C2-N3-S4-O5 52°; N3-S4-C7-C8 94°; C10-C11-C12-C13 142°, 0.01
3: H19-N1-C2-N3 -66°; N1-C2-N3-S4 -153°; C2-N3-S4-O5 51°; N3-S4-C7-C8 -87°; C10-C11-C12-C13 -37°, 0.14
4: H19-N1-C2-N3 54°; N1-C2-N3-S4 -154°; C2-N3-S4-O5 -177°; N3-S4-C7-C8 91°; C10-C11-C12-C13 -142°, 0.33
5: H19-N1-C2-N3 -68°; N1-C2-N3-S4 -164°; C2-N3-S4-O5 -30°; N3-S4-C7-C8 -106°; C10-C11-C12-C13 37°, 1.06

NCNS(=O)(=O)c1cccc(C(=O)O)c1

1: H16-N1-C2-N3 -66°; N1-C2-N3-S4 -153°; C2-N3-S4-O5 -178°; N3-S4-C7-C8 92°; C10-C11-C12-O13 0°, 0.00
2: H16-N1-C2-N3 54°; N1-C2-N3-S4 -152°; C2-N3-S4-O5 50°; N3-S4-C7-C8 97°; C10-C11-C12-O13 -177°, 0.18
3: H16-N1-C2-N3 74°; N1-C2-N3-S4 -170°; C2-N3-S4-O5 -177°; N3-S4-C7-C8 94°; C10-C11-C12-O13 -1°, 0.32
4: H16-N1-C2-N3 -167°; N1-C2-N3-S4 -170°; C2-N3-S4-O5 52°; N3-S4-C7-C8 98°; C10-C11-C12-O13 -178°, 0.62
5: H16-N1-C2-N3 68°; N1-C2-N3-S4 163°; C2-N3-S4-O5 30°; N3-S4-C7-C8 111°; C10-C11-C12-O13 0°, 0.94

NCNS(=O)(=O)c1cccc(C(F)(F)F)c1

1: H17-N1-C2-N3 66°; N1-C2-N3-S4 153°; C2-N3-S4-O5 178°; N3-S4-C7-C8 -95°; C10-C11-C12-F13 -41°, 0.00
2: H17-N1-C2-N3 -66°; N1-C2-N3-S4 -152°; C2-N3-S4-O5 -180°; N3-S4-C7-C8 -88°; C10-C11-C12-F13 5°, 0.07
3: H17-N1-C2-N3 -53°; N1-C2-N3-S4 163°; C2-N3-S4-O5 27°; N3-S4-C7-C8 109°; C10-C11-C12-F13 147°, 0.94
4: H17-N1-C2-N3 53°; N1-C2-N3-S4 -165°; C2-N3-S4-O5 -28°; N3-S4-C7-C8 74°; C10-C11-C12-F13 32°, 1.01
5: H17-N1-C2-N3 -166°; N1-C2-N3-S4 -174°; C2-N3-S4-O5 -27°; N3-S4-C7-C8 75°; C10-C11-C12-F13 96°, 1.05